Computed bond dissociation enthalpy by substituent (isolated molecules, 298.15 K, ±2 kJ/mol):

substituent: molecule; product; bond dissociation enthalpy (kJ/mol)
carbamoyl: CC(=O)Nc1cccc(C(N)=O)c1; CC(=O)Nc1[c]c(C(N)=O)ccc1 + [H]; 461
phenyl: CC(=O)Nc1cccc(-c2ccccc2)c1; CC(=O)Nc1[c]c(-c2ccccc2)ccc1 + [H]; 471
isopropyl: CC(=O)Nc1cccc(C(C)C)c1; CC(=O)Nc1[c]c(C(C)C)ccc1 + [H]; 471
acetamido: CC(=O)Nc1cccc(NC(C)=O)c1; CC(=O)Nc1[c]c(NC(C)=O)ccc1 + [H]; 474
amino: CC(=O)Nc1cccc(N)c1; CC(=O)Nc1[c]c(N)ccc1 + [H]; 476
methylsulfonyl: CC(=O)Nc1cccc(S(C)(=O)=O)c1; CC(=O)Nc1[c]c(S(C)(=O)=O)ccc1 + [H]; 478
trifluoromethyl: CC(=O)Nc1cccc(C(F)(F)F)c1; CC(=O)Nc1[c]c(C(F)(F)F)ccc1 + [H]; 479
cyano: CC(=O)Nc1cccc(C#N)c1; CC(=O)Nc1[c]c(C#N)ccc1 + [H]; 480